Reaction enthalpies from bond strengths, calculated (isolated molecules, 298.15 K, bond dissociation enthalpies in kJ/mol, ±2 kJ/mol)

CC(C)(C)CC[N+](C)(C)[O-] + chlorine (ClCl) -> hydrogen chloride (Cl) + CC(C)(CCl)CC[N+](C)(C)[O-]: ΔH -123.8 kJ/mol
  broken: H-C in CC(C)(C)CC[N+](C)(C)[O-] 424.4, Cl-Cl in chlorine (ClCl) 242.0
  formed: H-Cl in hydrogen chloride (Cl) 431.1, C-Cl in CC(C)(CCl)CC[N+](C)(C)[O-] 359.1

CCC[N+](C)(C)[O-] + hydrogen ([H][H]) -> C[N+](C)(C)[O-] + ethane (CC): ΔH -36.1 kJ/mol
  broken: C-C in CCC[N+](C)(C)[O-] 375.5, H-H in hydrogen ([H][H]) 435.4
  formed: C-H in C[N+](C)(C)[O-] 424.2, C-H in ethane (CC) 422.8